**Enthalpies of isomers (calculated, gas phase, 298.15 K)**

C7H6N2O4 (±0.01 eV):

{"isomer": "CC(=O)O[C@H]1C(=O)NC(=O)[C@H]1C#N", "enthalpy_above_the_lowest_of_these_ev": 0.047}
{"isomer": "CC(=O)O[C@H]1C(=O)NC(=O)[C@@H]1C#N", "enthalpy_above_the_lowest_of_these_ev": 0.000}

C12H18N4S2 (±0.03 eV):

{"isomer": "CC(C)(C)[C@H](Cc1cccs1)c1nnsc1NN", "enthalpy_above_the_lowest_of_these_ev": 0.542}
{"isomer": "C(=N\\[C@]1(NCc2cc[nH]n2)CS1)/[C@@H]1CCCSC1", "enthalpy_above_the_lowest_of_these_ev": 0.300}
{"isomer": "c1nncc(CS[C@H]2NCS[C@H]3CCCC[C@H]32)n1", "enthalpy_above_the_lowest_of_these_ev": 0.000}

C9H21N (±0.02 eV):

{"isomer": "CC(C)C(C)(C)CN(C)C", "enthalpy_above_the_lowest_of_these_ev": 0.483}
{"isomer": "CC(C)C[C@H](C)CN(C)C", "enthalpy_above_the_lowest_of_these_ev": 0.399}
{"isomer": "CC(C)(C)CC(C)(C)CN", "enthalpy_above_the_lowest_of_these_ev": 0.000}

C8H16N2O2 (±0.01 eV):

{"isomer": "CN(C)[C@H]1C(=O)OC[C@H]1N(C)C", "enthalpy_above_the_lowest_of_these_ev": 0.084}
{"isomer": "CN(C)[C@H]1COC(=O)[C@@H]1N(C)C", "enthalpy_above_the_lowest_of_these_ev": 0.000}

C12H14O4 (±0.011 eV):

{"isomer": "O=C(/C=C\\Oc1ccccc1)OCCCO", "enthalpy_above_the_lowest_of_these_ev": 0.004}
{"isomer": "O=C(/C=C/Oc1ccccc1)OCCCO", "enthalpy_above_the_lowest_of_these_ev": 0.000}

C5H7ClO3 (±0.008 eV):

{"isomer": "O=C1O[C@H](CO)C[C@@H]1Cl", "enthalpy_above_the_lowest_of_these_ev": 0.042}
{"isomer": "O=C1O[C@H](CO)C[C@H]1Cl", "enthalpy_above_the_lowest_of_these_ev": 0.000}

C14H19N5O2S (±0.014 eV):

{"isomer": "C=C[C@]1(C#N)CCO[C@H](N[C@](C)(C=O)Nc2ccsn2)NC1", "enthalpy_above_the_lowest_of_these_ev": 0.129}
{"isomer": "C=C[C@]1(C#N)CCO[C@@H](N[C@](C)(C=O)Nc2ccsn2)NC1", "enthalpy_above_the_lowest_of_these_ev": 0.096}
{"isomer": "C=C[C@]1(C#N)CCO[C@H](N[C@@](C)(C=O)Nc2ccsn2)NC1", "enthalpy_above_the_lowest_of_these_ev": 0.086}
{"isomer": "C=C[C@]1(C#N)CCO[C@@H](N[C@@](C)(C=O)Nc2ccsn2)NC1", "enthalpy_above_the_lowest_of_these_ev": 0.000}

C14H18O (±0.011 eV):

{"isomer": "CCC/C=C\\C(=O)CCc1ccccc1", "enthalpy_above_the_lowest_of_these_ev": 0.092}
{"isomer": "CCC/C=C/C(=O)CCc1ccccc1", "enthalpy_above_the_lowest_of_these_ev": 0.000}